# Effects of one substituent, computed (gas phase, 298.15 K, ±2 kJ/mol)

## Bond dissociation enthalpy

substituent: molecule | product | bond dissociation enthalpy (kJ/mol)
dihydroxyboryl: O=C(CB(O)O)NCS | O=[C]CB(O)O + [NH]CS | 416.2
chloro: O=C(CCl)NCS | O=[C]CCl + [NH]CS | 411.4
phosphonooxy: O=C(COP(=O)(O)O)NCS | O=[C]COP(=O)(O)O + [NH]CS | 419.1
isopropyl: CC(C)CC(=O)NCS | CC(C)C[C]=O + [NH]CS | 404.6
bromo: O=C(CBr)NCS | O=[C]CBr + [NH]CS | 406.8
methyl: CCC(=O)NCS | CC[C]=O + [NH]CS | 402.4
trifluoromethyl: O=C(CC(F)(F)F)NCS | O=[C]CC(F)(F)F + [NH]CS | 409.5
cyclopropyl: O=C(CC1CC1)NCS | O=[C]CC1CC1 + [NH]CS | 407.2
dimethylamino: CN(C)CC(=O)NCS | CN(C)C[C]=O + [NH]CS | 411.9
azido: [N-]=[N+]=NCC(=O)NCS | [N-]=[N+]=NC[C]=O + [NH]CS | 410.7
hydroxymethyl: O=C(CCO)NCS | O=[C]CCO + [NH]CS | 410.2
acetamido: CC(=O)NCC(=O)NCS | CC(=O)NC[C]=O + [NH]CS | 419.9
dimethylphosphoryl: CP(C)(=O)CC(=O)NCS | CP(C)(=O)C[C]=O + [NH]CS | 427.2
tert-butyl: CC(C)(C)CC(=O)NCS | CC(C)(C)C[C]=O + [NH]CS | 403.3
cyano: N#CCC(=O)NCS | N#CC[C]=O + [NH]CS | 419.4
acetyl: CC(=O)CC(=O)NCS | CC(=O)C[C]=O + [NH]CS | 415.2
dimethoxyphosphoryl: COP(=O)(CC(=O)NCS)OC | COP(=O)(C[C]=O)OC + [NH]CS | 417.7
nitro: O=C(C[N+](=O)[O-])NCS | O=[C]C[N+](=O)[O-] + [NH]CS | 416.9
formyl: O=CCC(=O)NCS | O=[C]CC=O + [NH]CS | 414.7
methoxycarbonyl: COC(=O)CC(=O)NCS | COC(=O)C[C]=O + [NH]CS | 418.3

aminomethyl: N#CCOc1cccc(CN)c1 | N#CCOc1[c]c(CN)ccc1 + [H] | 471.0
dimethylamino: CN(C)c1cccc(OCC#N)c1 | CN(C)c1[c]c(OCC#N)ccc1 + [H] | 463.9
methoxycarbonyl: COC(=O)c1cccc(OCC#N)c1 | COC(=O)c1[c]c(OCC#N)ccc1 + [H] | 475.2
vinyl: C=Cc1cccc(OCC#N)c1 | C=Cc1[c]c(OCC#N)ccc1 + [H] | 469.1
methylthio: CSc1cccc(OCC#N)c1 | CSc1[c]c(OCC#N)ccc1 + [H] | 466.9
acetyl: CC(=O)c1cccc(OCC#N)c1 | CC(=O)c1[c]c(OCC#N)ccc1 + [H] | 468.1
ethynyl: C#Cc1cccc(OCC#N)c1 | C#Cc1[c]c(OCC#N)ccc1 + [H] | 476.6
acetamido: CC(=O)Nc1cccc(OCC#N)c1 | CC(=O)Nc1[c]c(OCC#N)ccc1 + [H] | 467.9
mercapto: N#CCOc1cccc(S)c1 | N#CCOc1[c]c(S)ccc1 + [H] | 471.5
acetoxy: CC(=O)Oc1cccc(OCC#N)c1 | CC(=O)Oc1[c]c(OCC#N)ccc1 + [H] | 470.5
fluoro: N#CCOc1cccc(F)c1 | N#CCOc1[c]c(F)ccc1 + [H] | 483.9
hydroxymethyl: N#CCOc1cccc(CO)c1 | N#CCOc1[c]c(CO)ccc1 + [H] | 473.7
trifluoromethyl: N#CCOc1cccc(C(F)(F)F)c1 | N#CCOc1[c]c(C(F)(F)F)ccc1 + [H] | 477.4
formyl: N#CCOc1cccc(C=O)c1 | N#CCOc1[c]c(C=O)ccc1 + [H] | 477.0
nitro: N#CCOc1cccc([N+](=O)[O-])c1 | N#CCOc1[c]c([N+](=O)[O-])ccc1 + [H] | 483.5
cyclopropyl: N#CCOc1cccc(C2CC2)c1 | N#CCOc1[c]c(C2CC2)ccc1 + [H] | 467.6
methylsulfonyl: CS(=O)(=O)c1cccc(OCC#N)c1 | CS(=O)(=O)c1[c]c(OCC#N)ccc1 + [H] | 476.0
tert-butyl: CC(C)(C)c1cccc(OCC#N)c1 | CC(C)(C)c1[c]c(OCC#N)ccc1 + [H] | 464.4
chloro: N#CCOc1cccc(Cl)c1 | N#CCOc1[c]c(Cl)ccc1 + [H] | 479.1
cyano: N#CCOc1cccc(C#N)c1 | N#CCOc1[c]c(C#N)ccc1 + [H] | 479.3

## Condensation of the acid with methylamine with CN

substituent: molecule | product | reaction enthalpy (kJ/mol)
4-methoxyphenyl: COc1ccc(N(O)C(=O)O)cc1 | CNC(=O)N(O)c1ccc(OC)cc1 + O | -35.4
vinyl: C=CN(O)C(=O)O | C=CN(O)C(=O)NC + O | -31.3
dihydroxyboryl: O=C(O)N(O)B(O)O | CNC(=O)N(O)B(O)O + O | -42.6
mercapto: O=C(O)N(O)S | CNC(=O)N(O)S + O | -38.9
H: O=C(O)NO | CNC(=O)NO + O | -36.0
trifluoromethoxy: O=C(O)N(O)OC(F)(F)F | CNC(=O)N(O)OC(F)(F)F + O | -59.2
methylsulfinyl: CS(=O)N(O)C(=O)O | CNC(=O)N(O)S(C)=O + O | -44.5